Computed conformers (gas phase, atoms numbered as in the SMILES, hydrogens last, ±0.1 kcal/mol)

**COB(O)[C@H]1CCC[C@H]2CC[C@H]2C1**

{"conformer": "1", "shape": "C1-O2-B3-O4 -1°; O2-B3-O4-H17 -179°; O2-B3-C5-C6 168°", "delta_e_kcal_per_mol": 0.00}
{"conformer": "2", "shape": "C1-O2-B3-O4 0°; O2-B3-O4-H17 -179°; O2-B3-C5-C6 -103°", "delta_e_kcal_per_mol": 0.34}
{"conformer": "3", "shape": "C1-O2-B3-O4 0°; O2-B3-O4-H17 0°; O2-B3-C5-C6 108°", "delta_e_kcal_per_mol": 2.35}

**COB(O)[C@H]1CCC[C@H]2CC[C@@H]2C1**

{"conformer": "1", "shape": "C1-O2-B3-O4 -1°; O2-B3-O4-H17 -178°; O2-B3-C5-C6 33°", "delta_e_kcal_per_mol": 0.00}
{"conformer": "2", "shape": "C1-O2-B3-O4 1°; O2-B3-O4-H17 179°; O2-B3-C5-C6 -147°", "delta_e_kcal_per_mol": 0.37}
{"conformer": "3", "shape": "C1-O2-B3-O4 0°; O2-B3-O4-H17 0°; O2-B3-C5-C6 -5°", "delta_e_kcal_per_mol": 2.33}
{"conformer": "4", "shape": "C1-O2-B3-O4 0°; O2-B3-O4-H17 1°; O2-B3-C5-C6 -101°", "delta_e_kcal_per_mol": 2.52}
{"conformer": "5", "shape": "C1-O2-B3-O4 -178°; O2-B3-O4-H17 -179°; O2-B3-C5-C6 159°", "delta_e_kcal_per_mol": 3.06}

**C=C[C@H](CS)CCN(C)C**

{"conformer": "1", "shape": "C1-C2-C3-C4 -117°; C2-C3-C4-S5 -63°; C3-C4-S5-H17 77°; C2-C3-C6-C7 -65°; C3-C6-C7-N8 -58°", "delta_e_kcal_per_mol": 0.00}
{"conformer": "2", "shape": "C1-C2-C3-C4 -118°; C2-C3-C4-S5 -64°; C3-C4-S5-H17 -84°; C2-C3-C6-C7 -177°; C3-C6-C7-N8 -85°", "delta_e_kcal_per_mol": 0.14}
{"conformer": "3", "shape": "C1-C2-C3-C4 126°; C2-C3-C4-S5 -67°; C3-C4-S5-H17 -74°; C2-C3-C6-C7 -180°; C3-C6-C7-N8 51°", "delta_e_kcal_per_mol": 0.66}
{"conformer": "4", "shape": "C1-C2-C3-C4 -114°; C2-C3-C4-S5 172°; C3-C4-S5-H17 76°; C2-C3-C6-C7 -62°; C3-C6-C7-N8 177°", "delta_e_kcal_per_mol": 0.73}
{"conformer": "5", "shape": "C1-C2-C3-C4 -117°; C2-C3-C4-S5 175°; C3-C4-S5-H17 83°; C2-C3-C6-C7 67°; C3-C6-C7-N8 86°", "delta_e_kcal_per_mol": 0.81}

**CC(=O)O[C@H]1N[C@@H]1c1ccc(F)cc1**

{"conformer": "1", "shape": "C1-C2-O4-C5 -179°; C2-O4-C5-N6 -161°; N6-C7-C8-C9 177°", "delta_e_kcal_per_mol": 0.00}
{"conformer": "2", "shape": "C1-C2-O4-C5 178°; C2-O4-C5-N6 99°; N6-C7-C8-C9 -14°", "delta_e_kcal_per_mol": 0.27}
{"conformer": "3", "shape": "C1-C2-O4-C5 179°; C2-O4-C5-N6 -158°; N6-C7-C8-C9 57°", "delta_e_kcal_per_mol": 0.44}
{"conformer": "4", "shape": "C1-C2-O4-C5 -177°; C2-O4-C5-N6 88°; N6-C7-C8-C9 -116°", "delta_e_kcal_per_mol": 0.87}

**C=C/C=C(/C(=O)OC(F)(F)F)C1CCC1**

{"conformer": "1", "shape": "C1-C2-C3-C4 -180°; C3-C4-C5-O6 164°; C4-C5-O7-C8 177°; C5-O7-C8-F9 62°; C3-C4-C12-C13 31°", "delta_e_kcal_per_mol": 0.00}
{"conformer": "2", "shape": "C1-C2-C3-C4 -179°; C3-C4-C5-O6 -19°; C4-C5-O7-C8 179°; C5-O7-C8-F9 -179°; C3-C4-C12-C13 134°", "delta_e_kcal_per_mol": 0.51}
{"conformer": "3", "shape": "C1-C2-C3-C4 180°; C3-C4-C5-O6 -5°; C4-C5-O7-C8 -180°; C5-O7-C8-F9 61°; C3-C4-C12-C13 127°", "delta_e_kcal_per_mol": 0.90}
{"conformer": "4", "shape": "C1-C2-C3-C4 180°; C3-C4-C5-O6 -178°; C4-C5-O7-C8 -179°; C5-O7-C8-F9 -62°; C3-C4-C12-C13 -54°", "delta_e_kcal_per_mol": 0.97}

**C=C/C=C(\C(=O)OC(F)(F)F)C1CCC1**

{"conformer": "1", "shape": "C1-C2-C3-C4 180°; C3-C4-C5-O6 20°; C4-C5-O7-C8 -179°; C5-O7-C8-F9 61°; C3-C4-C12-C13 -14°", "delta_e_kcal_per_mol": 0.00}
{"conformer": "2", "shape": "C1-C2-C3-C4 179°; C3-C4-C5-O6 -164°; C4-C5-O7-C8 -180°; C5-O7-C8-F9 61°; C3-C4-C12-C13 -14°", "delta_e_kcal_per_mol": 1.00}
{"conformer": "3", "shape": "C1-C2-C3-C4 -179°; C3-C4-C5-O6 -22°; C4-C5-O7-C8 178°; C5-O7-C8-F9 62°; C3-C4-C12-C13 16°", "delta_e_kcal_per_mol": 1.76}
{"conformer": "4", "shape": "C1-C2-C3-C4 180°; C3-C4-C5-O6 30°; C4-C5-O7-C8 -178°; C5-O7-C8-F9 -62°; C3-C4-C12-C13 112°", "delta_e_kcal_per_mol": 1.89}